**Computed conformers (isolated molecules, atoms numbered as in the SMILES, hydrogens last, ±0.1 kcal/mol)**

**CC[C@]1(Cl)CCC[C@@H]1C(=O)c1cnoc1F**

conformer: shape | relative energy (kcal/mol)
1: C1-C2-C3-Cl4 -68°; C7-C8-C9-O10 -93°; C8-C9-C11-C12 180° | 0.00
2: C1-C2-C3-Cl4 64°; C7-C8-C9-O10 -91°; C8-C9-C11-C12 -179° | 0.71
3: C1-C2-C3-Cl4 68°; C7-C8-C9-O10 -32°; C8-C9-C11-C12 172° | 0.82
4: C1-C2-C3-Cl4 -68°; C7-C8-C9-O10 -90°; C8-C9-C11-C12 1° | 1.39

**CC[C@]1(Cl)CN[C@H]2[C@H](S(N)(=O)=O)O[C@H](NO)[C@]21S(C)(=O)=O**

1: C1-C2-C3-Cl4 -57°; C7-C8-S9-N10 63°; C8-S9-N10-H32 106°; O13-C14-N15-O16 139°; C14-N15-O16-H36 97°; hydrogen bond O16-H···O21 2.00 Å | 0.00
2: C1-C2-C3-Cl4 -56°; C7-C8-S9-N10 -174°; C8-S9-N10-H32 -126°; O13-C14-N15-O16 -49°; C14-N15-O16-H36 -105°; hydrogen bond O16-H···O21 2.01 Å | 2.35
3: C1-C2-C3-Cl4 65°; C7-C8-S9-N10 15°; C8-S9-N10-H32 -94°; O13-C14-N15-O16 68°; C14-N15-O16-H36 126°; hydrogen bond N10-H···O20 2.09 Å; hydrogen bond N15-H···O11 2.12 Å | 2.73
4: C1-C2-C3-Cl4 -46°; C7-C8-S9-N10 60°; C8-S9-N10-H32 -116°; O13-C14-N15-O16 87°; C14-N15-O16-H36 -113°; hydrogen bond N15-H···O21 2.26 Å | 3.39
5: C1-C2-C3-Cl4 51°; C7-C8-S9-N10 -153°; C8-S9-N10-H32 -70°; O13-C14-N15-O16 54°; C14-N15-O16-H36 126°; hydrogen bond N10-H···O16 2.25 Å; hydrogen bond N15-H···O12 1.96 Å | 5.21

**CC[C@]1(Cl)CN[C@H]2[C@H](S(N)(=O)=O)O[C@@H](NO)[C@@]21S(C)(=O)=O**

1: C1-C2-C3-Cl4 59°; C7-C8-S9-N10 72°; C8-S9-N10-H32 -97°; O13-C14-N15-O16 -66°; C14-N15-O16-H36 57°; hydrogen bond N6-H···O20 2.17 Å; hydrogen bond N15-H···O21 2.29 Å | 0.00
2: C1-C2-C3-Cl4 60°; C7-C8-S9-N10 -50°; C8-S9-N10-H32 121°; O13-C14-N15-O16 -64°; C14-N15-O16-H36 58°; hydrogen bond N6-H···O20 2.19 Å; hydrogen bond N15-H···O21 2.28 Å | 1.78
3: C1-C2-C3-Cl4 170°; C7-C8-S9-N10 72°; C8-S9-N10-H32 -97°; O13-C14-N15-O16 -66°; C14-N15-O16-H36 57°; hydrogen bond N6-H···O20 2.20 Å; hydrogen bond N15-H···O21 2.26 Å | 1.91
4: C1-C2-C3-Cl4 -53°; C7-C8-S9-N10 -176°; C8-S9-N10-H32 -118°; O13-C14-N15-O16 -96°; C14-N15-O16-H36 116°; hydrogen bond N15-H···O21 2.20 Å | 3.73
5: C1-C2-C3-Cl4 60°; C7-C8-S9-N10 -177°; C8-S9-N10-H32 -115°; O13-C14-N15-O16 45°; C14-N15-O16-H36 -33°; hydrogen bond O16-H···O13 2.08 Å | 4.12

**CC[C@]1(Cl)CN[C@H]2[C@@H](S(N)(=O)=O)O[C@H](NO)[C@]21S(C)(=O)=O**

1: C1-C2-C3-Cl4 66°; C7-C8-S9-N10 174°; C8-S9-N10-H32 67°; O13-C14-N15-O16 -34°; C14-N15-O16-H36 -96°; hydrogen bond N6-H···O12 2.10 Å; hydrogen bond O16-H···O20 1.83 Å | 0.00
2: C1-C2-C3-Cl4 64°; C7-C8-S9-N10 70°; C8-S9-N10-H32 74°; O13-C14-N15-O16 151°; C14-N15-O16-H36 95°; hydrogen bond N10-H···N6 2.16 Å; hydrogen bond O16-H···O21 1.95 Å | 0.83
3: C1-C2-C3-Cl4 64°; C7-C8-S9-N10 -61°; C8-S9-N10-H32 -112°; O13-C14-N15-O16 67°; C14-N15-O16-H36 122°; hydrogen bond N6-H···O12 2.02 Å; hydrogen bond N15-H···O21 2.18 Å | 1.36
4: C1-C2-C3-Cl4 168°; C7-C8-S9-N10 -56°; C8-S9-N10-H32 110°; O13-C14-N15-O16 74°; C14-N15-O16-H36 121°; hydrogen bond N6-H···O12 2.00 Å; hydrogen bond N15-H···O20 2.24 Å | 2.71
5: C1-C2-C3-Cl4 169°; C7-C8-S9-N10 68°; C8-S9-N10-H32 97°; O13-C14-N15-O16 71°; C14-N15-O16-H36 121°; hydrogen bond N15-H···O21 2.21 Å | 3.94

**CC[C@]1(Cn2cnnc2)C[C@H](C)C[C@H]1C(C)=O**

1: C1-C2-C3-C4 53°; C2-C3-C4-N5 69°; C3-C4-N5-C6 -71°; C13-C14-C15-C16 -95° | 0.00
2: C1-C2-C3-C4 60°; C2-C3-C4-N5 170°; C3-C4-N5-C6 -97°; C13-C14-C15-C16 -42° | 0.43
3: C1-C2-C3-C4 179°; C2-C3-C4-N5 66°; C3-C4-N5-C6 -79°; C13-C14-C15-C16 -100° | 1.23
4: C1-C2-C3-C4 -176°; C2-C3-C4-N5 -67°; C3-C4-N5-C6 88°; C13-C14-C15-C16 -142° | 1.49

**CC[C@]1(Cn2cnnc2)C[C@H](C)C[C@@H]1C(C)=O**

1: C1-C2-C3-C4 60°; C2-C3-C4-N5 66°; C3-C4-N5-C6 -78°; C13-C14-C15-C16 145° | 0.00
2: C1-C2-C3-C4 60°; C2-C3-C4-N5 173°; C3-C4-N5-C6 -94°; C13-C14-C15-C16 -13° | 0.72
3: C1-C2-C3-C4 55°; C2-C3-C4-N5 166°; C3-C4-N5-C6 86°; C13-C14-C15-C16 35° | 1.22
4: C1-C2-C3-C4 55°; C2-C3-C4-N5 167°; C3-C4-N5-C6 -91°; C13-C14-C15-C16 24° | 1.29